Geometry, computed (gas phase, Å, at the energy minimum)

23
C9H11F2N
H 1.5994 -1.1683 -2.7528
H -3.4112 -1.8527 1.0731
H -0.3785 0.2636 -1.8743
H 1.2826 -0.7570 -0.2943
C -0.2987 0.0898 2.0144
H 0.6255 1.6986 -1.9937
H -0.3607 -1.1961 3.7351
H -2.5973 -0.0783 -0.4417
H 0.5918 0.6113 2.3395
C -2.5215 -1.2896 1.3245
H 2.2892 0.6844 -0.4276
H 0.3369 2.1092 0.4494
C 2.2366 -0.5157 -2.1559
C -0.3682 1.4826 -0.0993
C 1.5564 0.0685 -0.9525
F 2.6855 0.4768 -2.9748
C 0.3307 0.8895 -1.3261
C -2.0625 -0.2933 0.4742
F 3.3264 -1.2337 -1.7757
N -1.9278 -1.6173 2.4762
C -0.8339 -0.9255 2.7998
H -1.1819 2.1279 -0.4329
C -0.9185 0.4255 0.8154
SMILES: FC(F)CCCc1ccncc1

17
C5H10ClF
H 0.9022 -0.8994 -0.0698
C -1.2165 -1.6629 1.4970
H 2.2024 0.5341 -1.6909
H -1.6515 0.3555 1.0385
Cl 0.4436 0.8505 -3.2039
H -1.7842 -2.1212 0.6866
C 0.5256 1.1727 -0.4846
C -0.7615 -0.2727 1.1329
C 0.0427 -0.2317 -0.1580
H -0.1721 0.1313 1.9589
H -0.5680 -0.6078 -0.9811
H 1.7798 2.2435 -1.8862
F -0.1119 -2.4747 1.7352
H -0.3239 1.8498 -0.5934
C 1.3817 1.2457 -1.7301
H -1.8194 -1.6635 2.4041
H 1.1310 1.5508 0.3447
SMILES: FCCCCCCl

27
C11H15F
C 0.0599 -2.2478 1.0564
C 2.0264 -0.7907 2.3594
C 1.8718 -0.6818 0.9807
C 0.6900 -1.2699 -1.1745
H -2.5369 1.4330 -0.9779
C -0.4232 1.0187 -1.0726
H 2.7961 -0.2203 2.8602
H 2.5224 -0.0249 0.4176
C -1.6427 1.8447 -1.4546
H 1.3145 -1.7183 4.1606
H -1.4275 -0.8831 -1.0948
H 0.4684 1.4715 -1.5119
H -0.7057 -2.8236 0.5508
H -0.4379 -3.0222 2.9920
H -0.2893 1.0503 0.0119
C -0.5359 -0.4265 -1.5341
H -1.3472 3.3854 0.0296
C -1.5243 3.2899 -1.0422
F -0.4419 3.8791 -1.6902
C 1.1946 -1.6303 3.0902
H -2.4108 3.8617 -1.3137
H 0.5837 -2.2622 -1.6168
H -1.8067 1.7992 -2.5336
C 0.8884 -1.4072 0.3107
H -0.6740 -0.4477 -2.6181
C 0.2093 -2.3608 2.4330
H 1.5784 -0.8162 -1.6183
SMILES: FCCCCCc1ccccc1

15
C4H9FS
H 0.5877 -1.4829 0.0024
H -0.2298 -0.5782 1.2643
S 1.4432 1.9021 1.3760
H -2.3774 -0.6610 -0.1153
C -0.4999 0.2193 -0.7161
H 2.1986 0.4382 -0.2852
H 0.0738 0.3212 -1.6403
F -1.4877 -1.7876 -1.5154
H -2.3731 -0.0056 -1.7673
C -1.7775 -0.5205 -1.0151
H -0.7579 1.2271 -0.3847
H 2.2900 -0.3379 1.2852
H 0.9162 1.4844 2.5324
C 1.6478 0.2549 0.6380
C 0.3459 -0.4735 0.3409
SMILES: FCCCCS

21
C8H11FS
C 0.9197 1.2541 -0.9236
H -1.1407 1.4665 -0.2901
H -1.4428 -2.2618 2.8548
H -1.3109 -0.3289 -1.6581
C -0.1458 0.3342 1.1788
H 1.0235 -1.8776 3.6707
S 1.2544 -0.0022 2.1261
C -0.7861 -1.4913 2.4819
H 1.6436 -0.1368 -2.3944
H 0.9878 -0.9038 -0.9557
H -2.1160 -0.5119 1.0027
C -0.4756 -0.3110 -2.3575
H 1.9074 1.3398 -0.4663
C 0.8406 -0.0799 -1.6585
C 0.4920 -1.3148 2.9229
C -1.1476 -0.5457 1.4805
H 0.0034 2.3958 0.6488
H 0.8297 2.0703 -1.6406
F -0.7216 0.7176 -3.2643
H -0.4667 -1.2442 -2.9187
C -0.1480 1.4316 0.1605
SMILES: FCCCCc1cccs1

24
C10H10F4
C -1.4779 -0.6721 0.8369
H -0.5922 -2.1600 -0.4458
H -2.2418 -0.3161 -1.1581
C 2.4508 0.1520 -1.6116
H 2.7775 0.2595 -2.6349
C 1.3391 -0.6143 -1.2735
H -2.3076 -1.3103 1.1421
C -3.0961 1.1145 0.1154
H 1.3569 -0.1867 2.0784
F -4.1674 0.3850 0.4602
H 0.7868 -1.1174 -2.0565
C 0.9267 -0.7486 0.0505
C 1.6576 -0.0926 1.0428
H -0.0609 -2.2350 1.2227
C -0.2979 -1.5480 0.4090
H -1.1926 -0.0770 1.7057
C 2.7706 0.6772 0.7291
F -2.8063 1.9000 1.1617
F -3.4758 1.9179 -0.8864
C 3.1449 0.7845 -0.5987
H -1.1278 0.9235 -0.5861
H 3.3444 1.1841 1.4903
C -1.9318 0.2540 -0.2818
F 4.2207 1.5258 -0.9113
SMILES: Fc1ccc(CCCC(F)(F)F)cc1